# Electron affinities of radicals, computed (isolated molecules, 298.15 K, ±0.5 kcal/mol)

| radical | anion | electron affinity (kcal/mol) |
| --- | --- | --- |
| CC(=O)C([NH])C(=O)OCC(C)C | CC(=O)C([NH-])C(=O)OCC(C)C | 39.4 |
| CC(=O)[C](N)C(=O)OCC(C)C | CC(=O)[C-](N)C(=O)OCC(C)C | 41.5 |
| [CH2]C(=O)C(N)C(=O)OCC(C)C | [CH2-]C(=O)C(N)C(=O)OCC(C)C | 53.4 |